Bonds broken and formed (computed, gas phase, 298.15 K, bond dissociation enthalpies in kJ/mol, ±2 kJ/mol)

C=CCC(CC(=C)C)N=O + Cl -> C=CCC(Cl)N=O + C=C(C)C; broken C-C in C=CCC(CC(=C)C)N=O 193.5, Cl-H in Cl 431.1; formed C-Cl in C=CCC(Cl)N=O 219.6, C-H in C=C(C)C 372.2; ΔH 624.6 - 591.8 = 32.8 kJ/mol